## Geometry and vibrations, computed (gas phase, Å, at the energy minimum)

### CC(=O)c1cc(O)cc(-c2ccccc2)c1, C14H12O2

28
C14H12O2
C -1.30 3.64 0.00
C 0.07 3.41 0.60
O 0.72 4.33 1.04
C 0.61 2.01 0.63
C 1.85 1.81 1.23
C 2.37 0.53 1.29
O 3.58 0.26 1.86
C 1.68 -0.55 0.76
C 0.44 -0.36 0.15
C -0.31 -1.50 -0.42
C -0.32 -2.74 0.23
C -1.02 -3.81 -0.31
C -1.72 -3.67 -1.50
C -1.72 -2.44 -2.15
C -1.02 -1.36 -1.61
C -0.09 0.94 0.09
H -1.31 3.34 -1.05
H -2.05 3.04 0.52
H -1.55 4.69 0.09
H 2.38 2.66 1.64
H 3.96 1.08 2.19
H 2.12 -1.53 0.80
H 0.21 -2.85 1.17
H -1.02 -4.76 0.21
H -2.26 -4.50 -1.91
H -2.25 -2.32 -3.08
H -1.00 -0.42 -2.14
H -1.07 1.09 -0.35

Frequencies (harmonic, cm-1): 47, 50, 77, 89, 155, 173, 181, 239, 258, 287, 310, 364, 367, 412, 421, 461, 492, 545, 564, 603, 616, 629, 644, 656, 705, 710, 775, 846, 860, 887, 898, 910, 926, 940, 990, 998, 1006, 1014, 1018, 1047, 1049, 1091, 1102, 1117, 1173, 1196, 1202, 1232, 1262, 1296, 1322, 1341, 1362, 1374, 1398, 1460, 1479, 1487, 1489, 1517, 1542, 1624, 1643, 1651, 1661, 1744, 3048, 3119, 3167, 3178, 3181, 3184, 3191, 3198, 3200, 3206, 3209, 3840
Zero-point energy: 139.7 kcal/mol
Entropy at 298.15 K (vibrations below 60 cm^-1 counted as 60): 488.2 J/(mol K)
Rotational constants (GHz): 0.889, 0.314, 0.240

### CC(=O)c1cc(O)cc(S(C)(=O)=O)c1, C9H10O4S

24
C9H10O4S
C -0.26 -0.24 -3.41
C -0.27 -1.37 -2.41
O -0.27 -2.53 -2.77
C -0.29 -1.02 -0.95
C -0.38 -2.07 -0.04
C -0.41 -1.82 1.32
O -0.51 -2.80 2.25
C -0.36 -0.51 1.79
C -0.27 0.52 0.87
S -0.18 2.19 1.46
C 1.55 2.41 1.75
O -0.85 2.26 2.72
O -0.55 3.06 0.38
C -0.24 0.29 -0.50
H 0.64 0.36 -3.29
H -1.11 0.42 -3.27
H -0.28 -0.66 -4.41
H -0.42 -3.09 -0.42
H -0.56 -3.65 1.81
H -0.42 -0.30 2.85
H 1.87 1.70 2.51
H 1.66 3.43 2.12
H 2.09 2.28 0.82
H -0.20 1.13 -1.18

Frequencies (harmonic, cm-1): 30, 48, 92, 115, 156, 170, 193, 216, 236, 260, 290, 293, 337, 372, 391, 419, 449, 496, 532, 543, 559, 598, 611, 638, 694, 771, 848, 900, 916, 923, 934, 976, 979, 1004, 1014, 1048, 1113, 1123, 1185, 1196, 1244, 1299, 1341, 1352, 1357, 1383, 1398, 1459, 1462, 1472, 1478, 1487, 1512, 1645, 1646, 1751, 3049, 3060, 3120, 3166, 3170, 3176, 3183, 3212, 3221, 3836
Zero-point energy: 113.1 kcal/mol
Entropy at 298.15 K (vibrations below 60 cm^-1 counted as 60): 487.1 J/(mol K)
Rotational constants (GHz): 0.894, 0.428, 0.310